## Calculated reaction energies (isolated molecules, 298.15 K, machine-learned potential, ±4 kJ/mol)

reaction,type,ΔH (kJ/mol)
C=CC=COC(C=C)c1ccc(C#N)cc1 + O ⇌ C=CC(O)COC(C=C)c1ccc(C#N)cc1,addition of water to the C=C bond,-19
C=CC=COC(C=C)c1ccc(C#N)cc1 + C ⇌ C=C + C=CC=COC(C)c1ccc(C#N)cc1,exchange of groups with methane,12
C=CC=COC(C=C)c1ccc(C#N)cc1 + Br ⇌ C=CC=COC(c1ccc(C#N)cc1)C(C)Br,addition of hydrogen bromide to the C=C bond,-81
C=CC=COC(C=C)c1ccc(C#N)cc1 + ClCl ⇌ C=CC=COC(C=C)c1ccc(C#N)c(Cl)c1 + Cl,chlorination of the aromatic ring,-114